# Conformers of C=CN[C@H](C=C)C1CCC1 (calculated, gas phase, atoms numbered as in the SMILES, hydrogens last, machine-learned potential, ±0.4 kJ/mol)

conformer	shape	ΔE (kJ/mol)
1	C1-C2-N3-C4 -12°; C2-N3-C4-C5 -67°; N3-C4-C5-C6 127°; N3-C4-C7-C8 -170°	0.0
2	C1-C2-N3-C4 -8°; C2-N3-C4-C5 -76°; N3-C4-C5-C6 -3°; N3-C4-C7-C8 -53°	2.4
3	C1-C2-N3-C4 150°; C2-N3-C4-C5 -64°; N3-C4-C5-C6 120°; N3-C4-C7-C8 -168°	2.7
4	C1-C2-N3-C4 149°; C2-N3-C4-C5 -65°; N3-C4-C5-C6 119°; N3-C4-C7-C8 -67°	4.9
5	C1-C2-N3-C4 16°; C2-N3-C4-C5 -146°; N3-C4-C5-C6 6°; N3-C4-C7-C8 -172°	5.5